**Reaction thermochemistry (computed, gas phase, 298.15 K, ±0.017 to 0.04 eV)**

| reaction | type | ΔH (eV) |
| --- | --- | --- |
| CC(C)CN=CCN + [H][H] (hydrogen) -> CC(C)CNCCN | hydrogenation of the C=N bond | -0.869 |
| CC(C)CN=CCN + C (methane) -> CC=NCC(C)C + CN (methylamine) | exchange of groups with methane | 0.179 |
| CC(C)CN=CCN + ClCl (chlorine) -> CC(CCl)CN=CCN + Cl (hydrogen chloride) | chlorination of a saturated carbon | -1.250 |
| CC(C)CN=CCN + ClCl (chlorine) -> CC(C)(Cl)CN=CCN + Cl (hydrogen chloride) | chlorination of a saturated carbon | -1.464 |
| CC(C)CN=CCN + C (methane) -> CC (ethane) + CCCN=CCN | exchange of groups with methane | 0.194 |
| CC(C)CN=COc1ccccc1 + ClCl (chlorine) -> CC(C)(Cl)CN=COc1ccccc1 + Cl (hydrogen chloride) | chlorination of a saturated carbon | -1.492 |
| CC(C)CN=COc1ccccc1 + ClCl (chlorine) -> CC(C)CN=COc1ccc(Cl)cc1 + Cl (hydrogen chloride) | chlorination of the aromatic ring | -1.269 |
| CC(C)CN=COc1ccccc1 + C (methane) -> CC(C)C (isobutane) + CN=COc1ccccc1 | exchange of groups with methane | 0.209 |
| CC(C)CN=COc1ccccc1 + O[N+](=O)[O-] (nitric acid) -> CC(C)CN=COc1ccccc1[N+](=O)[O-] + O (water) | nitration of the aromatic ring with nitric acid | -1.204 |
| CC(C)CN=COc1ccccc1 + ClCl (chlorine) -> CC(C)C(Cl)N=COc1ccccc1 + Cl (hydrogen chloride) | chlorination of a saturated carbon | -1.367 |
| CC(C)CN=COc1ccccc1 + O[N+](=O)[O-] (nitric acid) -> CC(C)CN=COc1ccc([N+](=O)[O-])cc1 + O (water) | nitration of the aromatic ring with nitric acid | -1.341 |
| CC(C)CN=COc1ccccc1 + [H][H] (hydrogen) -> CC(C)CNCOc1ccccc1 | hydrogenation of the C=N bond | -0.762 |
| CC(C)CN=COc1ccccc1 + ClCl (chlorine) -> CC(C)CN=COc1cccc(Cl)c1 + Cl (hydrogen chloride) | chlorination of the aromatic ring | -1.269 |
| CC=NCC#N + ClCl (chlorine) -> CC=NC(Cl)C#N + Cl (hydrogen chloride) | chlorination of a saturated carbon | -1.045 |
| CC=NCC#N + O (water) -> CC=NCC(N)=O | addition of water to the C≡N bond | -0.963 |
| CC=NCC#N + C (methane) -> C#N (hydrogen cyanide) + CC=NCC | exchange of groups with methane | 0.247 |
| CC=NCC#N + [H][H] (hydrogen) -> CCNCC#N | hydrogenation of the C=N bond | -0.951 |
| CC=NCC#N + C (methane) -> CC#N (acetonitrile) + CC=NC | exchange of groups with methane | -0.033 |
| CC=NCC#N + ClCl (chlorine) -> N#CCN=CCCl + Cl (hydrogen chloride) | chlorination of a saturated carbon | -1.092 |
| CC=NCC(C)C + ClCl (chlorine) -> CC=NCC(C)(C)Cl + Cl (hydrogen chloride) | chlorination of a saturated carbon | -1.449 |
| CC=NCC(C)C + ClCl (chlorine) -> CC(C)CN=CCCl + Cl (hydrogen chloride) | chlorination of a saturated carbon | -1.149 |
| CC=NCC(C)C + [H][H] (hydrogen) -> CCNCC(C)C | hydrogenation of the C=N bond | -0.809 |
| CC=NCC(C)C + C (methane) -> CC=NCC + CCC (propane) | exchange of groups with methane | 0.208 |
| CC=NCF + [H][H] (hydrogen) -> CCNCF | hydrogenation of the C=N bond | -0.997 |
| CC=NCF + ClCl (chlorine) -> CC=NC(F)Cl + Cl (hydrogen chloride) | chlorination of a saturated carbon | -1.265 |
| CC=NCF + C (methane) -> C=NCF + CC (ethane) | exchange of groups with methane | 0.371 |
| CC=NCF + ClCl (chlorine) -> FCN=CCCl + Cl (hydrogen chloride) | chlorination of a saturated carbon | -1.114 |
| CC=NCN(C)C + ClCl (chlorine) -> CC=NC(Cl)N(C)C + Cl (hydrogen chloride) | chlorination of a saturated carbon | -1.579 |
| CC=NCN(C)C + C (methane) -> C=NCN(C)C + CC (ethane) | exchange of groups with methane | 0.376 |
| CC=NCN(C)C + ClCl (chlorine) -> CC=NCN(C)CCl + Cl (hydrogen chloride) | chlorination of a saturated carbon | -1.478 |
| CC=NCN(C)C + [H][H] (hydrogen) -> CCNCN(C)C | hydrogenation of the C=N bond | -0.869 |